# Bonds broken and formed, computed (isolated molecules, 298.15 K, bond dissociation enthalpies in kJ/mol, ±2 kJ/mol)

NCc1cccc(CO)c1 + O (water) -> NCc1cccc(O)c1 + CO (methanol): ΔH 41.4 kJ/mol
  broken: C-C in NCc1cccc(CO)c1 414.2, O-H in O (water) 496.4
  formed: C-O in NCc1cccc(O)c1 467.6, C-H in CO (methanol) 401.6